## Computed geometry and vibrations (isolated molecules, Å, at the energy minimum)

### N#Cc1cnc(/C=N/c2ccnnc2)cn1, C10H6N6

Harmonic vibrations (cm^-1): 36, 38, 57, 94, 135, 158, 180, 241, 274, 336, 385, 416, 433, 480, 500, 542, 562, 586, 619, 658, 672, 759, 775, 794, 866, 874, 904, 937, 943, 975, 994, 1001, 1018, 1044, 1066, 1108, 1171, 1203, 1239, 1252, 1270, 1309, 1310, 1363, 1375, 1388, 1479, 1507, 1570, 1587, 1610, 1621, 1684, 2288, 3078, 3182, 3197, 3199, 3211, 3217
Zero-point energy: 4.139 eV
Entropy at 298.15 K (vibrations below 60 cm^-1 counted as 60): 472.6 J/(mol K)
Rotational constants (GHz): 2.840, 0.184, 0.176

22
N#Cc1cnc(/C=N/c2ccnnc2)cn1
C -1.0367 2.9350 2.5013
N -1.7762 4.7192 4.2360
N 1.5209 -3.5213 -3.1846
H -0.0207 -4.7718 -2.7247
C -0.2826 1.1977 0.6492
H 2.3389 -0.7140 -1.7640
H -0.6876 4.4024 0.9575
C -0.6709 3.3547 1.2237
C -0.6460 0.7844 1.9376
H 0.3833 0.6848 -1.3565
N 2.1768 -2.3956 -2.9103
C 0.1289 0.2443 -0.3903
C 0.4493 -3.8358 -2.4581
C -0.0541 -3.0498 -1.4273
H -0.6241 -0.2636 2.1998
H -0.9228 -3.3440 -0.8575
N -0.2932 2.4837 0.2920
N -1.0258 1.6477 2.8696
C 1.7367 -1.5947 -1.9468
N 0.1568 -1.0084 -0.1524
C 0.5987 -1.8601 -1.1757
C -1.4495 3.9050 3.4815

### N#Cc1cnc(Oc2ncc[nH]2)nc1, C8H5N5O

Harmonic vibrations (cm^-1): 33, 58, 103, 104, 183, 230, 312, 327, 350, 414, 489, 531, 545, 555, 596, 646, 666, 695, 743, 746, 796, 812, 874, 913, 930, 975, 999, 1023, 1057, 1090, 1132, 1198, 1219, 1256, 1276, 1314, 1381, 1392, 1422, 1478, 1516, 1532, 1578, 1595, 1654, 2286, 3191, 3197, 3269, 3293, 3642
Zero-point energy: 3.572 eV
Entropy at 298.15 K (vibrations below 60 cm^-1 counted as 60): 433.2 J/(mol K)
Rotational constants (GHz): 2.841, 0.332, 0.297

19
N#Cc1cnc(Oc2ncc[nH]2)nc1
O -1.3429 0.3543 -0.6913
N 0.4929 -0.2486 0.5857
N 0.8524 -2.0553 5.0135
C 0.0243 -1.1024 2.7570
C 1.0051 1.1995 -3.1621
N -1.2285 1.2120 -2.8274
H 2.0105 1.2816 -3.5294
H -2.0881 -1.1870 3.2144
C -1.3372 -0.9263 2.4802
N -1.7670 -0.4422 1.3304
C 0.4801 -1.6279 4.0037
C -0.6185 0.7501 -1.7781
C -0.2070 1.4998 -3.7097
C -0.8237 -0.1270 0.4388
C 0.9089 -0.7391 1.7531
H 1.9770 -0.8437 1.8870
H -0.4142 1.9049 -4.6831
H 1.3486 0.3866 -1.1811
N 0.7275 0.7106 -1.9016

### N#Cc1cnc2cc(CN)ccc2n1, C10H8N4

Harmonic vibrations (cm^-1): 45, 67, 120, 145, 178, 216, 240, 305, 330, 383, 414, 447, 486, 501, 550, 558, 567, 625, 666, 704, 751, 810, 832, 840, 865, 911, 946, 947, 990, 1001, 1003, 1076, 1140, 1161, 1182, 1209, 1236, 1283, 1310, 1317, 1362, 1394, 1423, 1443, 1501, 1511, 1525, 1587, 1610, 1661, 1672, 2284, 3007, 3063, 3184, 3192, 3200, 3215, 3510, 3599
Zero-point energy: 4.544 eV
Entropy at 298.15 K (vibrations below 60 cm^-1 counted as 60): 440.2 J/(mol K)
Rotational constants (GHz): 2.511, 0.347, 0.310

22
N#Cc1cnc2cc(CN)ccc2n1
C -2.8821 0.6276 3.7442
H 2.2096 0.2985 0.3691
C -1.8407 0.4648 2.7605
H 2.1024 -1.6496 -2.4106
H 2.9395 -0.2291 -1.7996
H 2.2879 -0.1835 -4.2030
H -2.4803 -0.7689 -0.8853
C 0.9069 -0.3859 -1.1933
C -0.4396 -0.6821 -1.5441
C -1.1666 -0.0948 0.6751
H -0.6445 -1.0083 -2.5536
H 1.6328 1.0601 -3.3851
N 1.6215 0.0534 -3.4813
N -2.1819 0.0392 1.5636
N -3.6765 0.7791 4.5723
C -0.5035 0.7716 3.1232
C 0.1711 0.2093 1.0308
N 0.4894 0.6493 2.2778
C 1.9916 -0.5806 -2.2187
H -0.2827 1.1184 4.1243
C -1.4528 -0.5451 -0.6372
C 1.1983 0.0566 0.0709

### N#Cc1cnc2ccc([C@H](O)[C@H]3C[C@H]4NCN[C@H]4CCS3)cc2n1, C17H19N5OS

Harmonic vibrations (cm^-1): 2, 19, 30, 48, 88, 93, 108, 124, 144, 168, 188, 220, 224, 241, 246, 281, 292, 319, 352, 382, 388, 403, 414, 418, 455, 475, 495, 496, 502, 545, 570, 598, 612, 629, 660, 672, 681, 693, 714, 752, 768, 786, 802, 827, 843, 863, 880, 904, 916, 936, 944, 960, 978, 984, 992, 1004, 1010, 1020, 1052, 1074, 1082, 1103, 1116, 1138, 1148, 1152, 1161, 1172, 1183, 1198, 1206, 1226, 1238, 1250, 1259, 1265, 1288, 1294, 1302, 1305, 1320, 1336, 1345, 1350, 1360, 1378, 1397, 1401, 1405, 1421, 1436, 1438, 1460, 1470, 1471, 1476, 1490, 1497, 1533, 1540, 1586, 1610, 1670, 2285, 2948, 2978, 2991, 3023, 3031, 3036, 3039, 3042, 3089, 3096, 3099, 3113, 3172, 3184, 3211, 3224, 3490, 3526, 3784
Zero-point energy: 9.492 eV
Entropy at 298.15 K (vibrations below 60 cm^-1 counted as 60): 615.9 J/(mol K)
Rotational constants (GHz): 0.394, 0.111, 0.098

43
N#Cc1cnc2ccc([C@H](O)[C@H]3C[C@H]4NCN[C@H]4CCS3)cc2n1
H -2.8881 -0.8660 -1.5691
C -1.1447 -1.3128 0.1906
C 0.4787 0.0785 -2.5851
C -0.5171 0.3931 2.0030
C 3.3981 3.0634 -4.8500
S -2.6894 -2.1570 0.6418
H 0.4080 -0.1814 2.1013
C 2.6676 -1.5787 -1.9595
O -2.0419 -0.6814 -1.9898
C -0.3302 2.0759 3.5636
H -0.4384 3.1400 3.7595
H -2.0461 0.6263 0.4931
H -0.3501 0.7210 -2.8415
H -3.3467 -0.5162 3.9097
N 3.6395 4.0197 -5.4555
H -0.8622 2.3602 1.6586
C -2.7926 -1.9507 2.4319
C -2.8109 -0.5201 2.9569
N -1.5462 1.3428 3.9134
N 1.9396 1.5792 -3.7298
H -1.2135 -2.5292 -1.5806
H -1.6535 1.2212 4.9124
H -3.3685 0.1347 2.2873
C -1.0696 0.1539 0.6089
N 4.1452 -0.0851 -3.1054
C 2.8833 -0.3965 -2.7044
H -0.3890 0.6641 -0.0775
H -3.7266 -2.4569 2.6749
H 1.2352 -2.8108 -0.9904
H 5.2715 1.3013 -4.1230
C 4.2804 1.0231 -3.7892
H -1.9884 -2.5230 2.8992
C -1.0645 -1.4683 -1.3434
H 3.5189 -2.2056 -1.7379
C 0.2927 -1.0661 -1.8557
C 1.4019 -1.8993 -1.5507
H -0.3116 -1.8695 0.6281
N -0.1621 1.8146 2.1505
H -0.8857 -0.6795 3.8472
H 0.5551 1.7027 4.0941
C 1.7783 0.4335 -3.0189
C -1.4274 0.0505 3.2287
C 3.1709 1.8546 -4.0973

### N#Cc1cnc2ccc([C@H](O)[C@H]3C[C@H]4NCN[C@@H]4CCS3)cc2n1, C17H19N5OS

Harmonic vibrations (cm^-1): 18, 29, 38, 67, 82, 89, 111, 116, 136, 156, 184, 197, 223, 233, 255, 272, 287, 320, 338, 354, 401, 414, 419, 445, 454, 464, 485, 495, 513, 543, 570, 600, 619, 629, 660, 679, 689, 697, 719, 732, 785, 796, 805, 809, 818, 859, 862, 871, 919, 934, 938, 944, 981, 992, 1005, 1008, 1014, 1035, 1042, 1072, 1086, 1122, 1135, 1136, 1145, 1149, 1161, 1162, 1188, 1196, 1204, 1225, 1244, 1254, 1260, 1274, 1289, 1291, 1296, 1321, 1323, 1329, 1333, 1350, 1364, 1380, 1394, 1404, 1408, 1414, 1437, 1459, 1465, 1471, 1472, 1485, 1486, 1497, 1539, 1540, 1587, 1610, 1670, 2284, 2977, 3003, 3008, 3027, 3030, 3046, 3050, 3053, 3078, 3079, 3091, 3107, 3174, 3184, 3211, 3224, 3507, 3512, 3772
Zero-point energy: 9.497 eV
Entropy at 298.15 K (vibrations below 60 cm^-1 counted as 60): 618.7 J/(mol K)
Rotational constants (GHz): 0.387, 0.110, 0.099

43
N#Cc1cnc2ccc([C@H](O)[C@H]3C[C@H]4NCN[C@@H]4CCS3)cc2n1
H 3.8524 2.5360 1.4228
C 2.2658 2.3525 -1.1071
H -3.8186 -1.0506 2.5606
N 1.7974 2.1691 1.1798
H 0.9192 0.1125 -0.7404
S -0.7890 2.0268 -2.6817
C 0.2945 0.8968 -0.3037
H -2.6047 -0.0741 -1.9303
N -0.5781 -4.0640 1.4624
H 0.4567 3.0444 -0.1658
C 1.1100 2.1656 -0.1167
H 2.7832 1.3859 -1.1740
C -2.3112 -2.5218 2.1436
H 2.8236 2.8724 -3.0948
H 2.8433 3.9817 1.5324
H 2.8250 4.2331 -0.6332
H -1.9698 -4.8084 4.4361
C -1.8103 -4.2529 3.5211
N 3.1528 3.2965 -0.4309
C 1.9073 2.8013 -2.5048
C -0.0482 -5.8595 2.9054
H -0.7848 -0.4916 -3.1831
H 1.4574 3.7973 -2.4749
C -1.8547 -1.1163 -0.2428
C -3.0686 -1.3650 1.8496
N 0.5442 -6.8061 3.2100
H 1.2598 0.8063 -3.0740
C -1.6293 -0.2893 -1.4795
C 2.9772 3.0357 1.0090
H -1.6885 1.6549 -0.5634
C -2.8410 -0.6855 0.6841
H 2.1159 1.2251 1.3636
O -0.8346 -1.0254 -2.3827
C 0.9435 1.8431 -3.1925
H -3.4284 0.1950 0.4556
C -0.8239 -4.6844 2.5943
C -0.9705 1.0641 -1.1377
N -2.5439 -3.1907 3.3049
H -0.3703 -2.5970 -0.6750
H -0.0197 0.5373 0.6785
H 0.9060 2.0496 -4.2618
C -1.3306 -2.9598 1.2185
C -1.1165 -2.2407 0.0188

### N#Cc1cnc2ccc([C@H](O)[C@@H]3C[C@H]4NCN[C@H]4CCS3)cc2n1, C17H19N5OS

Harmonic vibrations (cm^-1): 17, 30, 37, 66, 88, 98, 113, 115, 154, 182, 202, 214, 226, 247, 261, 270, 311, 348, 362, 369, 401, 404, 418, 426, 452, 470, 492, 496, 532, 562, 573, 594, 630, 638, 656, 676, 687, 698, 728, 752, 774, 785, 801, 810, 820, 860, 878, 891, 919, 923, 938, 945, 964, 980, 998, 1001, 1018, 1030, 1038, 1074, 1082, 1106, 1112, 1139, 1146, 1158, 1163, 1166, 1193, 1211, 1223, 1232, 1246, 1259, 1270, 1274, 1283, 1295, 1307, 1310, 1326, 1334, 1359, 1363, 1366, 1383, 1403, 1407, 1409, 1413, 1417, 1440, 1459, 1464, 1476, 1479, 1484, 1498, 1535, 1536, 1587, 1610, 1671, 2285, 2940, 2973, 2994, 3022, 3033, 3044, 3049, 3062, 3074, 3089, 3102, 3121, 3185, 3190, 3195, 3211, 3503, 3518, 3723
Zero-point energy: 9.507 eV
Entropy at 298.15 K (vibrations below 60 cm^-1 counted as 60): 609.7 J/(mol K)
Rotational constants (GHz): 0.457, 0.119, 0.111

43
N#Cc1cnc2ccc([C@H](O)[C@@H]3C[C@H]4NCN[C@H]4CCS3)cc2n1
H 1.1402 -1.9489 1.3099
H 4.3841 -1.7883 -4.3978
C -0.4229 0.6963 1.6330
H -0.0675 1.5847 -0.3120
C -2.5260 -1.4351 -0.7364
H -3.3222 -1.4383 -1.4916
S -1.1705 1.3526 3.1547
H -3.3293 0.9426 3.9087
C 4.8030 0.8520 -4.4257
H 0.8196 0.1702 3.6591
N 3.6254 0.7953 -2.3775
H 2.5565 1.7927 -0.2411
C -3.2776 0.3656 0.4541
H -2.7164 -0.4657 3.0387
H -3.9028 -1.5642 0.7949
N 5.3703 1.3897 -5.2792
H 1.4618 1.7237 1.8753
H -2.3779 1.5553 -1.1024
H -4.1407 0.5461 -0.2036
C 2.1619 -2.0661 -0.5564
H -4.6617 0.8248 1.9980
C 1.6409 -1.4037 0.5219
N -1.5723 -0.3865 -1.0519
C -2.0372 0.8328 -0.3581
C 1.1042 0.6881 1.8195
H -1.1653 2.4923 0.7052
H -0.6670 -0.6530 -0.6852
H -3.5512 2.1310 1.6564
O 1.4744 -0.0312 2.9786
N -3.0399 -1.0742 0.5869
C 3.9687 -1.2873 -3.5331
H -2.0446 -2.4109 -0.7282
C 4.1055 0.1197 -3.3980
C -2.8120 0.6179 3.0062
C 2.8392 -1.3437 -1.5669
C 2.9771 0.0607 -1.4388
H 2.0807 -3.1380 -0.6649
C -3.6128 1.0480 1.7817
C -0.8883 1.4823 0.4030
H -0.7471 -0.3456 1.5648
C 2.4294 0.7206 -0.3128
N 3.3487 -2.0120 -2.6360
C 1.7618 0.0075 0.6469